# Computed bond lengths and angles (isolated molecules, atoms numbered as in the SMILES, hydrogens last)

## CCO[C@@H]1C[C@@H](OC(F)(F)F)[C@@H]2OCCC[C@@H]21

{"bond": "C1-C2", "length_angstrom": 1.509}
{"bond": "C2-O3", "length_angstrom": 1.416}
{"bond": "O3-C4", "length_angstrom": 1.408}
{"bond": "C4-C5", "length_angstrom": 1.532}
{"bond": "C5-C6", "length_angstrom": 1.534}
{"bond": "C6-O7", "length_angstrom": 1.443}
{"bond": "O7-C8", "length_angstrom": 1.334}
{"bond": "C8-F9", "length_angstrom": 1.321}
{"bond": "C8-F10", "length_angstrom": 1.339}
{"bond": "C8-F11", "length_angstrom": 1.342}
{"bond": "C6-C12", "length_angstrom": 1.532}
{"bond": "C12-O13", "length_angstrom": 1.408}
{"bond": "O13-C14", "length_angstrom": 1.421}
{"bond": "C14-C15", "length_angstrom": 1.517}
{"bond": "C15-C16", "length_angstrom": 1.524}
{"bond": "C16-C17", "length_angstrom": 1.525}
{"bond": "C17-C4", "length_angstrom": 1.534}
{"bond": "C17-C12", "length_angstrom": 1.530}

{"angle": "C1-C2-O3", "value_degrees": 108.0}
{"angle": "C2-O3-C4", "value_degrees": 112.9}
{"angle": "O3-C4-C5", "value_degrees": 108.9}
{"angle": "O3-C4-C17", "value_degrees": 115.0}
{"angle": "C5-C4-C17", "value_degrees": 104.8}
{"angle": "C4-C5-C6", "value_degrees": 106.1}
{"angle": "C5-C6-O7", "value_degrees": 113.1}
{"angle": "C5-C6-C12", "value_degrees": 105.7}
{"angle": "O7-C6-C12", "value_degrees": 107.2}
{"angle": "C6-O7-C8", "value_degrees": 115.3}
{"angle": "O7-C8-F9", "value_degrees": 108.6}
{"angle": "O7-C8-F10", "value_degrees": 112.7}
{"angle": "O7-C8-F11", "value_degrees": 112.8}
{"angle": "F9-C8-F10", "value_degrees": 108.2}

## C(=C/[C@@H]1C[C@@H]1Oc1ccccc1)/c1ccco1

{"bond": "C1=C2", "length_angstrom": 1.343}
{"bond": "C2-C3", "length_angstrom": 1.474}
{"bond": "C3-C4", "length_angstrom": 1.516}
{"bond": "C4-C5", "length_angstrom": 1.482}
{"bond": "C5-O6", "length_angstrom": 1.395}
{"bond": "O6-C7", "length_angstrom": 1.370}
{"bond": "C7:C8", "length_angstrom": 1.391}
{"bond": "C8:C9", "length_angstrom": 1.394}
{"bond": "C9:C10", "length_angstrom": 1.388}
{"bond": "C10:C11", "length_angstrom": 1.394}
{"bond": "C11:C12", "length_angstrom": 1.386}
{"bond": "C1-C13", "length_angstrom": 1.443}
{"bond": "C13:C14", "length_angstrom": 1.365}
{"bond": "C14:C15", "length_angstrom": 1.428}
{"bond": "C15:C16", "length_angstrom": 1.355}
{"bond": "C16:O17", "length_angstrom": 1.361}
{"bond": "C5-C3", "length_angstrom": 1.515}
{"bond": "C12:C7", "length_angstrom": 1.394}
{"bond": "O17:C13", "length_angstrom": 1.368}

{"angle": "C2-C1-C13", "value_degrees": 129.0}
{"angle": "C1-C2-C3", "value_degrees": 127.0}
{"angle": "C2-C3-C4", "value_degrees": 118.5}
{"angle": "C2-C3-C5", "value_degrees": 118.5}
{"angle": "C4-C3-C5", "value_degrees": 58.5}
{"angle": "C3-C4-C5", "value_degrees": 60.7}
{"angle": "C4-C5-O6", "value_degrees": 115.7}
{"angle": "C4-C5-C3", "value_degrees": 60.8}
{"angle": "O6-C5-C3", "value_degrees": 118.8}
{"angle": "C5-O6-C7", "value_degrees": 116.2}
{"angle": "O6-C7-C8", "value_degrees": 123.9}
{"angle": "O6-C7-C12", "value_degrees": 115.6}
{"angle": "C8-C7-C12", "value_degrees": 120.4}
{"angle": "C7-C8-C9", "value_degrees": 119.1}